Tautomers, computed (gas phase, 298.15 K, ±0.6 kcal/mol)

| tautomer A | tautomer B | ΔH (A to B) (kcal/mol) | ΔG (A to B) (kcal/mol) |
| --- | --- | --- | --- |
| C=Cc1cc(C(C)=O)nc(C2CC2)c1 | C=Cc1cc(C(=C)O)nc(C2CC2)c1 | 8.5 | 9.3 |
| C=Cc1cc(C=C)nc(CC)c1 | C=CC1=CC(=CC)NC(C=C)=C1 | 18.7 | 18.3 |
| C=Cc1cc(NC(C)=O)cc(C2CC2)n1 | C=CC1=CC(NC(=C)O)=CC(=C2CC2)N1 | 57.2 | 56.5 |
| C=Cc1cc(NC(C)=O)cc(C2CC2)n1 | C=Cc1cc(=NC(=C)O)cc(C2CC2)[nH]1 | 35.2 | 35.9 |
| C=Cc1cc(NC(C)=O)cc(C2CC2)n1 | C=Cc1cc(NC(=C)O)cc(C2CC2)n1 | 22.9 | 23.8 |
| C=Cc1cc(NC(C)=O)cc(C2CC2)n1 | C=CC1=CC(N=C(C)O)=CC(=C2CC2)N1 | 43.3 | 42.6 |
| C=Cc1cc(O)cc(O)n1 | C=CC1=CC(=O)CC(O)=N1 | 12.4 | 11.8 |
| C=Cc1cc(O)cc(O)n1 | C=CC1=NC(=O)C=C(O)C1 | 19.0 | 18.3 |
| C=Cc1cc(O)cc(O)n1 | C=Cc1cc(O)cc(=O)[nH]1 | 0.0 | -0.4 |
| C=Cc1cc(O)cc(O)n1 | C=CC1=CC(=O)CC(=O)N1 | 3.0 | 1.8 |
| C=Cc1cc(O)nc(SC)c1 | C=Cc1cc(SC)[nH]c(=O)c1 | 3.2 | 2.9 |
| C=Cc1cc(OC(C)=O)cc(S)n1 | C=Cc1cc(OC(=C)O)cc(S)n1 | 24.7 | 25.2 |
| C=Cc1cc(OC(C)=O)cc(S)n1 | C=Cc1cc(OC(=C)O)cc(=S)[nH]1 | 25.6 | 26.3 |
| C=Cc1cc(OC(C)=O)cc(S)n1 | C=Cc1cc(OC(C)=O)cc(=S)[nH]1 | 2.0 | 2.3 |
| C=Cc1cc(S)nc(S(C)(=O)=O)c1 | C=Cc1cc(S(C)(=O)=O)[nH]c(=S)c1 | 3.0 | 3.5 |
| C=Cc1cc(SC)cc(C(C)C)n1 | C=CC1=CC(SC)=CC(=C(C)C)N1 | 22.7 | 21.0 |